Conformers, calculated (gas phase, atoms numbered as in the SMILES, hydrogens last, ±0.1 kcal/mol)

CN(C)C[C@H](S)C=O:

conformer: shape | energy above the lowest (kcal/mol)
1: C1-N2-C4-C5 67°; N2-C4-C5-S6 167°; C4-C5-S6-H18 174°; C4-C5-C7-O8 -132° | 0.00
2: C1-N2-C4-C5 171°; N2-C4-C5-S6 -51°; C4-C5-S6-H18 22°; C4-C5-C7-O8 -114° | 0.65
3: C1-N2-C4-C5 66°; N2-C4-C5-S6 48°; C4-C5-S6-H18 -28°; C4-C5-C7-O8 -47° | 1.10
4: C1-N2-C4-C5 -70°; N2-C4-C5-S6 -162°; C4-C5-S6-H18 -51°; C4-C5-C7-O8 -131° | 2.53
5: C1-N2-C4-C5 -70°; N2-C4-C5-S6 -171°; C4-C5-S6-H18 -48°; C4-C5-C7-O8 -127° | 2.67

CC(=O)NC/C=C/c1cccc(CN)c1:

1: C1-C2-N4-C5 176°; C2-N4-C5-C6 -98°; N4-C5-C6-C7 -121°; C6-C7-C8-C9 -168°; C11-C12-C13-N14 -40° | 0.00
2: C1-C2-N4-C5 178°; C2-N4-C5-C6 -120°; N4-C5-C6-C7 -121°; C6-C7-C8-C9 -5°; C11-C12-C13-N14 144° | 0.02
3: C1-C2-N4-C5 -175°; C2-N4-C5-C6 105°; N4-C5-C6-C7 121°; C6-C7-C8-C9 -171°; C11-C12-C13-N14 152° | 0.03
4: C1-C2-N4-C5 -177°; C2-N4-C5-C6 -136°; N4-C5-C6-C7 -119°; C6-C7-C8-C9 9°; C11-C12-C13-N14 144° | 0.06
5: C1-C2-N4-C5 -178°; C2-N4-C5-C6 110°; N4-C5-C6-C7 119°; C6-C7-C8-C9 172°; C11-C12-C13-N14 -81° | 0.16